**Tautomers (computed, isolated molecules, 298.15 K, ±1.9 kJ/mol)**

tautomer A,tautomer B,ΔH (A to B) (kJ/mol),ΔG (A to B) (kJ/mol)
CC(=O)C1CCN(C(F)(F)F)CC1,C=C(O)C1CCN(C(F)(F)F)CC1,45.5,48.4
CC(=O)C1CCN(C(F)(F)F)CC1,CC(O)=C1CCN(C(F)(F)F)CC1,53.6,54.3
CC(=O)OCC(=O)CC=O,C=C(O)OCC(=O)C=CO,96.5,101.5
CC(=O)OCC(=O)CC=O,C=C(O)OCC(O)=CC=O,107.1,111.2
CC(=O)OCC(=O)CC=O,C=C(O)OC=C(O)C=CO,159.4,161.6
CC(=O)OCC(=O)CC=O,CC(=O)OC=C(O)C=CO,42.9,42.6